# Bond dissociation enthalpies (calculated, isolated molecules, 298.15 K, from a machine-learned potential, ±1.9 kJ/mol)

## CC=C=CCOC

| bond | radicals formed | bond dissociation enthalpy (kJ/mol) |
| --- | --- | --- |
| C-H | [CH2]OCC=C=CC + [H] | 403.3 |
| C-H | CC=C=[C]COC + [H] | 374.5 |
| C-H | [CH2]C=C=CCOC + [H] | 372.7 |
| C-H | C[C]=C=CCOC + [H] | 366.2 |
| C-H | CC=C=C[CH]OC + [H] | 352.4 |
| C-O | CC=C=CC[O] + [CH3] | 350.8 |
| C-C | [CH3] + [CH]=C=CCOC | 335.1 |
| C-C | [CH]=C=CC + [CH2]OC | 315.5 |
| C-O | [CH2]C=C=CC + C[O] | 303.4 |

## CC=C=CNC(C)=O

| bond | radicals formed | bond dissociation enthalpy (kJ/mol) |
| --- | --- | --- |
| C-H | [CH2]C(=O)NC=C=CC + [H] | 409.9 |
| N-H | CC=C=C[N]C(C)=O + [H] | 396.7 |
| C-H | CC=C=[C]NC(C)=O + [H] | 386.1 |
| C-H | [CH2]C=C=CNC(C)=O + [H] | 371.7 |
| C-C | CC=C=CN[C]=O + [CH3] | 371.2 |
| C-N | [CH]=C=CC + CC([NH])=O | 357.9 |
| C-H | C[C]=C=CNC(C)=O + [H] | 348.2 |
| C-N | CC=C=C[NH] + C[C]=O | 345.3 |
| C-C | [CH3] + [CH]=C=CNC(C)=O | 316.9 |

## CC=C=CS(C)(=O)=O

| bond | radicals formed | bond dissociation enthalpy (kJ/mol) |
| --- | --- | --- |
| C-H | [CH2]S(=O)(=O)C=C=CC + [H] | 435.6 |
| C-H | CC=C=[C]S(C)(=O)=O + [H] | 397.8 |
| C-H | [CH2]C=C=CS(C)(=O)=O + [H] | 373.5 |
| C-H | C[C]=C=CS(C)(=O)=O + [H] | 368.4 |
| C-C | [CH3] + [CH]=C=CS(C)(=O)=O | 344.2 |
| C-S | CC=C=C[S](=O)=O + [CH3] | 298.4 |
| C-S | [CH]=C=CC + C[S](=O)=O | 247.2 |

## CC=C=Cc1ccco1

| bond | radicals formed | bond dissociation enthalpy (kJ/mol) |
| --- | --- | --- |
| C-H | CC=C=Cc1cc[c]o1 + [H] | 501.8 |
| C-H | CC=C=Cc1[c]cco1 + [H] | 501.0 |
| C-H | CC=C=Cc1c[c]co1 + [H] | 500.0 |
| C-C | [CH]=C=CC + [c]1ccco1 | 431.8 |
| C-H | [CH2]C=C=Cc1ccco1 + [H] | 372.3 |
| C-H | CC=C=[C]c1ccco1 + [H] | 358.6 |
| C-H | C[C]=C=Cc1ccco1 + [H] | 329.3 |
| C-C | [CH3] + [CH]=C=Cc1ccco1 | 298.1 |